Geometry, computed (isolated molecules, Å, at the energy minimum)

17
C5H9FNP
H -1.340 1.787 1.494
H 0.124 -1.357 -2.034
C 0.019 -2.149 -1.302
H 1.227 1.663 1.711
H -0.178 -0.524 1.713
N -0.009 -3.379 -1.650
F 0.115 -3.447 -3.049
C -0.085 -0.620 0.634
P 0.068 0.919 -0.329
H -2.287 1.386 0.046
H -0.193 -2.724 0.763
C 1.423 1.697 0.639
H -1.318 2.861 0.081
H 1.522 2.737 0.331
C -1.355 1.821 0.403
C -0.096 -1.860 0.118
H 2.362 1.189 0.430
SMILES: CP(C)/C=C\C=N\F

29
C11H15N2P
H 2.033 1.185 0.550
C -0.316 -3.022 1.235
H 3.330 2.810 -0.827
H -1.002 0.599 0.228
C 0.055 0.347 0.370
H -1.705 -1.047 -1.134
H 4.007 4.305 -0.145
H 1.940 5.765 -1.526
N 0.452 -0.860 0.521
H -3.722 -5.196 -0.570
C 3.309 3.486 0.028
C 0.996 1.451 0.388
H 1.515 4.159 -2.160
P 1.644 4.199 0.300
C 1.314 4.887 -1.374
H 0.273 5.203 -1.436
H -0.453 2.919 0.060
H -2.837 -5.993 0.583
H -3.285 -2.925 -1.219
C 0.608 2.725 0.206
C -1.576 -1.881 -0.457
C -0.498 -1.897 0.430
C -1.211 -4.079 1.193
C -2.462 -2.948 -0.515
H -1.065 -4.935 1.839
N -3.221 -5.107 0.298
H 0.534 -3.047 1.902
C -2.296 -4.057 0.314
H 3.638 2.952 0.918
SMILES: CP(C)/C=C/C=N/c1ccc(N)cc1

27
C9H16NP
C -0.524 -4.597 1.215
C 0.099 -0.065 0.359
N 0.350 2.212 -0.324
C 0.035 1.009 -0.620
H 2.024 4.405 -0.335
C -0.233 -1.325 0.043
C -0.803 4.608 -0.709
H -0.392 4.799 0.282
H -1.823 4.241 -0.612
H -0.827 -5.522 0.731
H 1.880 5.091 -1.974
H -0.826 5.536 -1.281
C -0.196 -2.479 0.970
C -1.457 -3.375 1.094
H -0.557 -1.536 -0.975
P 0.213 3.381 -1.610
H 0.134 -2.161 1.960
H 0.546 -3.865 -0.545
H -2.149 -3.160 1.904
H -2.003 -3.390 0.150
H -0.299 0.724 -1.626
H 0.428 0.199 1.357
C 1.847 4.174 -1.385
C 0.577 -3.753 0.539
H -0.279 -4.803 2.255
H 1.603 -3.858 0.881
H 2.630 3.510 -1.744
SMILES: CP(C)/N=C/C=C/C1CCC1